Computed conformers (gas phase, atoms numbered as in the SMILES, hydrogens last, ±0.4 kJ/mol):

**C=CC(=C=O)C[Si](C)(C)C**

conformer: shape | energy above the lowest (kJ/mol)
1: C1-C2-C3-C4 180°; C2-C3-C6-Si7 180°; C3-C6-Si7-C8 180° | 0.0
2: C1-C2-C3-C4 179°; C2-C3-C6-Si7 -90°; C3-C6-Si7-C8 178° | 0.7
3: C1-C2-C3-C4 -20°; C2-C3-C6-Si7 -77°; C3-C6-Si7-C8 -61° | 10.2

**N#CC[SiH2]c1ccccc1**

1: C2-C3-Si4-C5 62°; C3-Si4-C5-C6 -71° | 0.0
2: C2-C3-Si4-C5 -179°; C3-Si4-C5-C6 -90° | 2.6

**CC[C@H](N=O)c1ccc(Cl)cc1**

1: C1-C2-C3-N4 -180°; C2-C3-N4-O5 111°; C2-C3-C6-C7 -119° | 0.0
2: C1-C2-C3-N4 -66°; C2-C3-N4-O5 118°; C2-C3-C6-C7 -122° | 1.0
3: C1-C2-C3-N4 -68°; C2-C3-N4-O5 -20°; C2-C3-C6-C7 -119° | 5.2
4: C1-C2-C3-N4 64°; C2-C3-N4-O5 97°; C2-C3-C6-C7 -93° | 6.4

**O=C(OCBr)c1cccc(C(F)(F)F)c1**

1: O1-C2-O3-C4 -4°; C2-O3-C4-Br5 -84°; O1-C2-C6-C7 -2°; C9-C10-C11-F12 -123° | 0.0
2: O1-C2-O3-C4 3°; C2-O3-C4-Br5 85°; O1-C2-C6-C7 -177°; C9-C10-C11-F12 -65° | 0.4
3: O1-C2-O3-C4 0°; C2-O3-C4-Br5 180°; O1-C2-C6-C7 1°; C9-C10-C11-F12 -23° | 7.7
4: O1-C2-O3-C4 0°; C2-O3-C4-Br5 -179°; O1-C2-C6-C7 -179°; C9-C10-C11-F12 180° | 7.7
5: O1-C2-O3-C4 1°; C2-O3-C4-Br5 172°; O1-C2-C6-C7 179°; C9-C10-C11-F12 -144° | 8.0

**CO[C@H]([C@H]1[C@H]2CSC[C@@H]2C[C@@H]1NN)N1CCCS1**

1: C1-O2-C3-C4 -145°; O2-C3-C4-C5 60°; C10-C11-N12-N13 67°; C11-N12-N13-H34 33°; O2-C3-N14-C15 47° | 0.0
2: C1-O2-C3-C4 -147°; O2-C3-C4-C5 61°; C10-C11-N12-N13 -70°; C11-N12-N13-H34 -29°; O2-C3-N14-C15 49° | 1.1
3: C1-O2-C3-C4 -145°; O2-C3-C4-C5 58°; C10-C11-N12-N13 65°; C11-N12-N13-H34 85°; O2-C3-N14-C15 47° | 1.9
4: C1-O2-C3-C4 -169°; O2-C3-C4-C5 66°; C10-C11-N12-N13 -72°; C11-N12-N13-H34 -95°; O2-C3-N14-C15 -84° | 2.9
5: C1-O2-C3-C4 -173°; O2-C3-C4-C5 70°; C10-C11-N12-N13 79°; C11-N12-N13-H34 -164°; O2-C3-N14-C15 -91° | 14.0

**CO[C@H]([C@H]1[C@@H]2CSC[C@H]2C[C@@H]1NN)N1CCCS1**

1: C1-O2-C3-C4 -174°; O2-C3-C4-C5 61°; C10-C11-N12-N13 82°; C11-N12-N13-H34 30°; O2-C3-N14-C15 -88° | 0.0
2: C1-O2-C3-C4 -159°; O2-C3-C4-C5 46°; C10-C11-N12-N13 174°; C11-N12-N13-H34 12°; O2-C3-N14-C15 44° | 3.4
3: C1-O2-C3-C4 -159°; O2-C3-C4-C5 -171°; C10-C11-N12-N13 77°; C11-N12-N13-H34 -86°; O2-C3-N14-C15 43° | 7.3
4: C1-O2-C3-C4 -125°; O2-C3-C4-C5 -55°; C10-C11-N12-N13 66°; C11-N12-N13-H34 158°; O2-C3-N14-C15 -61° | 12.8
5: C1-O2-C3-C4 -172°; O2-C3-C4-C5 51°; C10-C11-N12-N13 -54°; C11-N12-N13-H34 101°; O2-C3-N14-C15 -154° | 13.5